Isomers of C9H8FNO3 (calculated, gas phase, 298.15 K, from a machine-learned potential, ±0.01 eV)

isomer: relative enthalpy (eV)
O=[N+]([O-])c1ccc(CO/C=C/F)cc1: 0.021
O=[N+]([O-])c1ccc(CO/C=C\F)cc1: 0.000